A distorted molecule: calculated positions (Å) and forces (eV/Å, ±0.009); atoms in the order of the SMILES, hydrogens last

## N#C/C=C\CBr

Energy above the relaxed shape: 1.05 eV

{"atoms": ["N", "C", "C", "C", "C", "Br", "H", "H", "H", "H"],
 "positions": [[-1.81, -1.68, 1.36], [-0.84, -1.05, 1.29], [0.36, -0.28, 1.19], [0.73, 0.33, 0.06], [-0.04, 0.28, -1.2], [-0.6, 2.09, -1.68], [0.96, -0.21, 2.09], [1.92, 1.08, 0.05], [-0.95, -0.31, -1.12], [0.56, -0.06, -2.04]],
 "forces": [[0.02, 0.01, 0.0], [-0.03, 0.01, -0.05], [0.3, 0.15, 0.08], [3.52, 2.18, -0.06], [0.29, 0.23, -0.08], [-0.01, -0.02, 0.0], [-0.01, -0.01, 0.01], [-4.06, -2.53, 0.02], [-0.01, -0.02, 0.07], [-0.01, 0.0, 0.01]]}